Computed geometry (gas phase, Å, at the energy minimum):

29
C10H15FN2O
H 2.189 -1.814 2.009
H 1.044 1.965 -0.430
H -0.762 -3.618 0.842
C -0.379 -2.866 0.147
H 0.626 4.140 -0.791
H -2.251 -1.997 -0.405
C -0.035 0.446 0.582
C 0.553 -0.731 -2.711
C 1.237 -1.592 1.524
C -0.791 2.718 0.054
C -0.441 4.026 -0.611
H -0.970 4.083 -1.561
C -1.359 -1.688 0.143
H 1.692 0.494 1.818
H -0.698 0.549 1.443
H 0.467 -1.709 2.290
H 1.501 -2.299 -0.355
H -0.373 -3.330 -0.838
C 1.291 -0.147 1.030
C -0.828 -0.379 -0.455
H -1.689 -1.465 1.159
F 1.207 -0.902 -3.802
H 2.003 -0.105 0.197
N 0.202 1.790 0.089
H -1.693 0.243 -0.696
N 1.010 -2.580 0.481
O -1.894 2.505 0.528
H -0.794 4.839 0.017
C -0.068 -0.578 -1.696

Structure: CC(=O)N[C@@H]1CCNCC[C@@H]1C#CF